## Reaction enthalpies from bond strengths, calculated (gas phase, 298.15 K, bond dissociation enthalpies in kcal/mol, machine-learned potential, ±0.6 kcal/mol)

Brc1ncccc1-c1cccs1 + Cl (hydrogen chloride) -> Clc1cnc(Br)c(-c2cccs2)c1 + [H][H] (hydrogen): ΔH 16.3 kcal/mol
  broken: C-H in Brc1ncccc1-c1cccs1 113.9, Cl-H in Cl (hydrogen chloride) 103.0
  formed: C-Cl in Clc1cnc(Br)c(-c2cccs2)c1 96.5, H-H in [H][H] (hydrogen) 104.1